Conformers (computed, isolated molecules, atoms numbered as in the SMILES, hydrogens last, machine-learned potential, ±0.1 kcal/mol)

**CN(C)c1ccnnc1NC(=O)c1ccccc1**

conformer: shape, ΔE (kcal/mol)
1: C1-N2-C4-C5 -143°; N8-C9-N10-C11 -127°; C9-N10-C11-O12 -10°; N10-C11-C13-C14 20°, 0.00
2: C1-N2-C4-C5 -148°; N8-C9-N10-C11 -124°; C9-N10-C11-O12 -10°; N10-C11-C13-C14 19°, 0.06
3: C1-N2-C4-C5 -53°; N8-C9-N10-C11 123°; C9-N10-C11-O12 13°; N10-C11-C13-C14 -21°, 0.79
4: C1-N2-C4-C5 -13°; N8-C9-N10-C11 133°; C9-N10-C11-O12 169°; N10-C11-C13-C14 -40°, 1.59
5: C1-N2-C4-C5 16°; N8-C9-N10-C11 53°; C9-N10-C11-O12 2°; N10-C11-C13-C14 24°, 3.08

**CN(C)c1ccoc1/C=N\c1ccc2c(c1)CSCN2**

1: C1-N2-C4-C5 125°; O7-C8-C9-N10 150°; C9-N10-C11-C12 133°, 0.00
2: C1-N2-C4-C5 -115°; O7-C8-C9-N10 13°; C9-N10-C11-C12 60°, 1.48
3: C1-N2-C4-C5 -176°; O7-C8-C9-N10 -8°; C9-N10-C11-C12 114°, 2.68
4: C1-N2-C4-C5 118°; O7-C8-C9-N10 -14°; C9-N10-C11-C12 126°, 2.69
5: C1-N2-C4-C5 17°; O7-C8-C9-N10 4°; C9-N10-C11-C12 100°, 3.42

**CN(C)c1cn(C(=O)N[C@@]2(C(C)(C)/C=N/O)[C@@H](O)[C@@H]2F)cn1**

1: C1-N2-C4-C5 -11°; C5-N6-C7-O8 -172°; N6-C7-N9-C10 174°; C7-N9-C10-C11 97°; N9-C10-C11-C12 -59°, 0.00
2: C1-N2-C4-C5 -145°; C5-N6-C7-O8 -173°; N6-C7-N9-C10 -179°; C7-N9-C10-C11 97°; N9-C10-C11-C12 -60°, 0.21
3: C1-N2-C4-C5 -147°; C5-N6-C7-O8 171°; N6-C7-N9-C10 -174°; C7-N9-C10-C11 -177°; N9-C10-C11-C12 56°; hydrogen bond N9-H···N15 2.18 Å; hydrogen bond O18-H···O8 1.79 Å, 0.60
4: C1-N2-C4-C5 10°; C5-N6-C7-O8 -171°; N6-C7-N9-C10 178°; C7-N9-C10-C11 91°; N9-C10-C11-C12 61°, 0.76
5: C1-N2-C4-C5 -147°; C5-N6-C7-O8 -174°; N6-C7-N9-C10 173°; C7-N9-C10-C11 97°; N9-C10-C11-C12 179°, 1.50

**CN(C)c1cn(C(=O)N[C@@]2(C(C)(C)/C=N\O)[C@@H](O)[C@@H]2F)cn1**

1: C1-N2-C4-C5 11°; C5-N6-C7-O8 -170°; N6-C7-N9-C10 173°; C7-N9-C10-C11 -92°; N9-C10-C11-C12 -71°; hydrogen bond O18-H···O8 1.98 Å, 0.00
2: C1-N2-C4-C5 -11°; C5-N6-C7-O8 -168°; N6-C7-N9-C10 -179°; C7-N9-C10-C11 95°; N9-C10-C11-C12 157°, 0.18
3: C1-N2-C4-C5 10°; C5-N6-C7-O8 -12°; N6-C7-N9-C10 -178°; C7-N9-C10-C11 -179°; N9-C10-C11-C12 173°; hydrogen bond N9-H···O16 1.92 Å; hydrogen bond O18-H···O8 1.81 Å, 2.85
4: C1-N2-C4-C5 -145°; C5-N6-C7-O8 12°; N6-C7-N9-C10 175°; C7-N9-C10-C11 96°; N9-C10-C11-C12 175°, 4.28
5: C1-N2-C4-C5 10°; C5-N6-C7-O8 -168°; N6-C7-N9-C10 176°; C7-N9-C10-C11 97°; N9-C10-C11-C12 49°, 4.32

**CN(C)c1cn([C@@H](Nc2nsc(OC(F)(F)F)n2)S(C)(=O)=O)cn1**

1: C1-N2-C4-C5 146°; C5-N6-C7-N8 -57°; N6-C7-N8-C9 -73°; C7-N8-C9-N10 -13°; S11-C12-O13-C14 180°, 0.00
2: C1-N2-C4-C5 12°; C5-N6-C7-N8 140°; N6-C7-N8-C9 -77°; C7-N8-C9-N10 -10°; S11-C12-O13-C14 -178°, 1.23
3: C1-N2-C4-C5 -146°; C5-N6-C7-N8 143°; N6-C7-N8-C9 -105°; C7-N8-C9-N10 9°; S11-C12-O13-C14 178°, 1.32
4: C1-N2-C4-C5 146°; C5-N6-C7-N8 105°; N6-C7-N8-C9 -121°; C7-N8-C9-N10 -14°; S11-C12-O13-C14 178°, 3.36

**CN(C)c1cn(/C=N/O)c(Br)n1**

1: C1-N2-C4-C5 145°; C5-N6-C7-N8 2°; C7-N8-O9-H21 -179°, 0.00
2: C1-N2-C4-C5 -11°; C5-N6-C7-N8 -178°; C7-N8-O9-H21 -180°, 4.77